One bond to hydrogen stretched or pressed: calculated positions (Å) and forces (eV/Å, ±0.009); atoms in the order of the SMILES, hydrogens last

molecule                   bond    relaxed length (Å)  length (Å)  force on H, away from its neighbour (eV/Å)  energy above the relaxed shape (eV)
CC(=O)N[C@H]1O[C@H]1CC#N   C1–H12  1.08                0.96        6.60                                        0.38
C=CC(C=C)N/C=C\SC          C8–H20  1.08                0.95        6.74                                        0.38
C=CCC(O)(O)[C@H]1CO1       C8–H19  1.08                0.95        6.65                                        0.38
OC[C@@H]1C=C[C@H](Cl)C=C1  C5–H15  1.08                1.19        -2.76                                       0.16

## CC(=O)N[C@H]1O[C@H]1CC#N

C1: at (-2.26, -1.23, -0.03); force (5.72, -2.43, -1.13)
C2: at (-1.22, -0.33, 0.57); force (0.11, -0.04, -0.03)
O3: at (-1.42, 0.84, 0.85); force (-0.02, -0.05, -0.01)
N4: at (0.00, -0.91, 0.76); force (0.01, 0.03, 0.00)
C5: at (1.13, -0.16, 1.19); force (-0.01, -0.01, 0.00)
O6: at (2.30, -0.30, 0.40); force (0.01, 0.01, 0.00)
C7: at (1.64, 0.96, 0.41); force (0.00, -0.01, 0.01)
C8: at (1.05, 1.47, -0.88); force (0.02, 0.04, -0.01)
C9: at (0.52, 0.44, -1.77); force (-0.01, -0.03, -0.02)
N10: at (0.09, -0.35, -2.50); force (0.01, 0.01, 0.01)
H11: at (-2.09, -1.28, -1.11); force (0.08, -0.03, 0.02)
H12: at (-3.13, -0.86, 0.14); force (-5.98, 2.54, 1.16)
H13: at (-2.20, -2.24, 0.37); force (0.08, -0.02, -0.02)
H14: at (0.16, -1.84, 0.42); force (-0.01, 0.01, 0.00)
H15: at (1.32, -0.17, 2.26); force (0.01, 0.00, 0.02)
H16: at (2.17, 1.73, 0.96); force (0.00, 0.00, 0.00)
H17: at (0.24, 2.17, -0.64); force (0.01, 0.00, 0.00)
H18: at (1.82, 2.01, -1.43); force (-0.02, -0.02, 0.01)

## C=CC(C=C)N/C=C\SC

C1: at (-2.73, 1.03, 1.44); force (-0.02, 0.00, 0.01)
C2: at (-1.41, 1.22, 1.44); force (0.04, 0.01, 0.04)
C3: at (-0.55, 1.33, 0.21); force (-0.03, -0.02, -0.01)
C4: at (-1.35, 1.46, -1.06); force (0.01, -0.01, -0.01)
C5: at (-1.33, 0.58, -2.06); force (0.01, -0.01, 0.01)
N6: at (0.39, 0.21, 0.22); force (0.04, 0.08, -0.03)
C7: at (1.52, 0.27, -0.56); force (-0.12, -0.06, 0.07)
C8: at (2.19, -0.79, -1.03); force (-5.58, -0.78, 3.43)
S9: at (1.61, -2.43, -0.77); force (-0.03, -0.04, 0.02)
C10: at (2.10, -2.70, 0.95); force (0.02, 0.00, -0.01)
H11: at (-3.28, 0.94, 2.37); force (0.01, 0.00, -0.01)
H12: at (-3.29, 0.94, 0.52); force (0.00, -0.01, -0.01)
H13: at (-0.87, 1.29, 2.38); force (-0.02, 0.00, -0.03)
H14: at (0.06, 2.23, 0.32); force (0.01, 0.01, 0.00)
H15: at (-1.97, 2.34, -1.13); force (0.00, 0.01, 0.00)
H16: at (-0.71, -0.31, -2.03); force (0.00, 0.01, 0.00)
H17: at (-1.92, 0.74, -2.95); force (0.00, 0.00, 0.00)
H18: at (-0.05, -0.70, 0.22); force (-0.01, -0.03, 0.00)
H19: at (1.88, 1.27, -0.75); force (0.00, -0.01, 0.01)
H20: at (2.99, -0.66, -1.52); force (5.70, 0.85, -3.49)
H21: at (1.68, -1.93, 1.59); force (0.00, 0.00, 0.00)
H22: at (1.71, -3.67, 1.24); force (0.00, 0.00, 0.00)
H23: at (3.19, -2.70, 1.04); force (-0.02, 0.00, 0.00)

## C=CCC(O)(O)[C@H]1CO1

C1: at (-2.53, 0.34, 1.70); force (0.01, -0.01, 0.00)
C2: at (-1.99, -0.03, 0.54); force (-0.01, 0.01, 0.02)
C3: at (-0.61, -0.61, 0.43); force (0.01, 0.00, 0.00)
C4: at (0.35, 0.39, -0.20); force (-0.01, 0.01, -0.01)
O5: at (-0.12, 0.66, -1.50); force (0.00, 0.01, 0.02)
O6: at (0.45, 1.56, 0.57); force (0.02, -0.02, -0.01)
C7: at (1.76, -0.15, -0.26); force (0.00, 0.04, -0.08)
C8: at (2.18, -1.03, -1.34); force (-4.97, 4.01, -0.98)
O9: at (2.56, 0.35, -1.33); force (-0.01, 0.09, 0.05)
H10: at (-3.52, 0.78, 1.74); force (-0.01, 0.00, -0.01)
H11: at (-2.01, 0.21, 2.64); force (0.00, 0.00, 0.00)
H12: at (-2.53, 0.12, -0.38); force (0.00, -0.01, 0.00)
H13: at (-0.62, -1.51, -0.20); force (0.00, 0.01, 0.00)
H14: at (-0.23, -0.87, 1.41); force (0.00, -0.01, 0.00)
H15: at (0.59, 1.14, -1.94); force (0.00, 0.00, 0.00)
H16: at (-0.45, 1.87, 0.73); force (-0.02, 0.01, 0.01)
H17: at (2.27, -0.20, 0.70); force (0.00, 0.00, 0.00)
H18: at (1.46, -1.29, -2.11); force (-0.06, 0.07, 0.01)
H19: at (2.90, -1.64, -1.20); force (5.05, -4.21, 0.99)

## OC[C@@H]1C=C[C@H](Cl)C=C1

O1: at (-0.11, -1.05, 2.03); force (0.03, 0.01, 0.02)
C2: at (1.16, -0.90, 1.44); force (-0.04, -0.01, 0.00)
C3: at (1.12, -0.12, 0.12); force (0.00, -0.01, -0.03)
C4: at (0.54, 1.25, 0.33); force (-0.06, 0.14, 0.04)
C5: at (-0.60, 1.66, -0.23); force (-0.88, 2.32, 0.51)
C6: at (-1.41, 0.79, -1.13); force (-0.08, 0.07, 0.02)
Cl7: at (-3.02, 0.45, -0.34); force (0.00, 0.00, -0.01)
C8: at (-0.77, -0.51, -1.46); force (0.02, 0.01, 0.02)
C9: at (0.38, -0.91, -0.91); force (0.00, 0.00, 0.00)
H10: at (-0.74, -1.29, 1.34); force (-0.02, -0.01, -0.02)
H11: at (1.77, -0.36, 2.17); force (0.01, 0.00, 0.01)
H12: at (1.63, -1.87, 1.26); force (0.01, 0.00, 0.00)
H13: at (2.16, -0.01, -0.20); force (0.00, 0.00, 0.01)
H14: at (1.07, 1.91, 1.00); force (0.00, -0.01, -0.01)
H15: at (-1.04, 2.74, 0.01); force (1.00, -2.51, -0.54)
H16: at (-1.70, 1.33, -2.04); force (0.00, 0.00, 0.00)
H17: at (-1.28, -1.14, -2.18); force (-0.01, 0.01, 0.00)
H18: at (0.79, -1.87, -1.19); force (0.00, -0.01, 0.00)